# Effects of one substituent (calculated, gas phase, 298.15 K, ±2 kJ/mol)

## Addition of hydrogen cyanide to the carbonyl group with C#N

substituent      molecule                       product                            reaction enthalpy (kJ/mol)
methylthio       CSc1cccc(C(=O)CC#N)c1          CSc1cccc(C(O)(C#N)CC#N)c1          -37.6
methoxy          COc1cccc(C(=O)CC#N)c1          COc1cccc(C(O)(C#N)CC#N)c1          -36.7
methylsulfonyl   CS(=O)(=O)c1cccc(C(=O)CC#N)c1  CS(=O)(=O)c1cccc(C(O)(C#N)CC#N)c1  -36.1
fluoro           N#CCC(=O)c1cccc(F)c1           N#CCC(O)(C#N)c1cccc(F)c1           -35.7
cyano            N#CCC(=O)c1cccc(C#N)c1         N#CCC(O)(C#N)c1cccc(C#N)c1         -35.6
tert-butyl       CC(C)(C)c1cccc(C(=O)CC#N)c1    CC(C)(C)c1cccc(C(O)(C#N)CC#N)c1    -35.3
ethyl            CCc1cccc(C(=O)CC#N)c1          CCc1cccc(C(O)(C#N)CC#N)c1          -35.2
methyl           Cc1cccc(C(=O)CC#N)c1           Cc1cccc(C(O)(C#N)CC#N)c1           -35.1
ethynyl          C#Cc1cccc(C(=O)CC#N)c1         C#Cc1cccc(C(O)(C#N)CC#N)c1         -35.1
bromo            N#CCC(=O)c1cccc(Br)c1          N#CCC(O)(C#N)c1cccc(Br)c1          -35.1
hydroxy          N#CCC(=O)c1cccc(O)c1           N#CCC(O)(C#N)c1cccc(O)c1           -35.0
chloro           N#CCC(=O)c1cccc(Cl)c1          N#CCC(O)(C#N)c1cccc(Cl)c1          -35.0
carboxy          N#CCC(=O)c1cccc(C(=O)O)c1      N#CCC(O)(C#N)c1cccc(C(=O)O)c1      -34.9
acetoxy          CC(=O)Oc1cccc(C(=O)CC#N)c1     CC(=O)Oc1cccc(C(O)(C#N)CC#N)c1     -34.4
methoxycarbonyl  COC(=O)c1cccc(C(=O)CC#N)c1     COC(=O)c1cccc(C(O)(C#N)CC#N)c1     -34.4
H                N#CCC(=O)c1ccccc1              N#CCC(O)(C#N)c1ccccc1              -34.0
vinyl            C=Cc1cccc(C(=O)CC#N)c1         C=Cc1cccc(C(O)(C#N)CC#N)c1         -33.8
aminomethyl      N#CCC(=O)c1cccc(CN)c1          N#CCC(O)(C#N)c1cccc(CN)c1          -33.6
cyclopropyl      N#CCC(=O)c1cccc(C2CC2)c1       N#CCC(O)(C#N)c1cccc(C2CC2)c1       -33.3
hydroxymethyl    N#CCC(=O)c1cccc(CO)c1          N#CCC(O)(C#N)c1cccc(CO)c1          -31.6

## Bond dissociation enthalpy

substituent      molecule               product                         bond dissociation enthalpy (kJ/mol)
isopropyl        COC(=O)CCC(C)C(C)C     COC(=O)[CH]CC(C)C(C)C + [H]     388.3
ethyl            CCC(C)CCC(=O)OC        CCC(C)C[CH]C(=O)OC + [H]        390.4
cyclopropyl      COC(=O)CCC(C)C1CC1     COC(=O)[CH]CC(C)C1CC1 + [H]     391.2
methoxycarbonyl  COC(=O)CCC(C)C(=O)OC   COC(=O)[CH]CC(C)C(=O)OC + [H]   393.1
methyl           COC(=O)CCC(C)C         COC(=O)[CH]CC(C)C + [H]         393.4
methoxy          COC(=O)CCC(C)OC        COC(=O)[CH]CC(C)OC + [H]        393.6
methylthio       COC(=O)CCC(C)SC        COC(=O)[CH]CC(C)SC + [H]        393.8
trifluoromethyl  COC(=O)CCC(C)C(F)(F)F  COC(=O)[CH]CC(C)C(F)(F)F + [H]  393.9
acetamido        COC(=O)CCC(C)NC(C)=O   COC(=O)[CH]CC(C)NC(C)=O + [H]   394.4
carboxy          COC(=O)CCC(C)C(=O)O    COC(=O)[CH]CC(C)C(=O)O + [H]    394.7
phenyl           COC(=O)CCC(C)c1ccccc1  COC(=O)[CH]CC(C)c1ccccc1 + [H]  395.1
acetyl           COC(=O)CCC(C)C(C)=O    COC(=O)[CH]CC(C)C(C)=O + [H]    395.4
ethynyl          C#CC(C)CCC(=O)OC       C#CC(C)C[CH]C(=O)OC + [H]       396.4
dimethylamino    COC(=O)CCC(C)N(C)C     COC(=O)[CH]CC(C)N(C)C + [H]     397.0
amino            COC(=O)CCC(C)N         COC(=O)[CH]CC(C)N + [H]         397.5
bromo            COC(=O)CCC(C)Br        COC(=O)[CH]CC(C)Br + [H]        397.6
chloro           COC(=O)CCC(C)Cl        COC(=O)[CH]CC(C)Cl + [H]        397.6
hydroxy          COC(=O)CCC(C)O         COC(=O)[CH]CC(C)O + [H]         397.7
cyano            COC(=O)CCC(C)C#N       COC(=O)[CH]CC(C)C#N + [H]       398.6
carbamoyl        COC(=O)CCC(C)C(N)=O    COC(=O)[CH]CC(C)C(N)=O + [H]    400.5